Proton affinities (computed, gas phase, 298.15 K, ±2 kJ/mol)

CC(C)c1cccc(S(C)(=O)=O)n1

{"ion_formed": "CC(C)c1cccc(S(C)(=O)=O)[nH+]1", "atom": "N", "proton_affinity_kj_per_mol": 925.2}
{"ion_formed": "CC(C)c1cccc(S(C)(=O)=[OH+])n1", "atom": "O", "proton_affinity_kj_per_mol": 854.7}

CCc1cccc(-c2ccccc2)n1

{"ion_formed": "CCc1cccc(-c2ccccc2)[nH+]1", "atom": "N", "proton_affinity_kj_per_mol": 973.6}

CCc1cccc(C(=O)O)n1

{"ion_formed": "CCc1cccc(C(=O)O)[nH+]1", "atom": "N", "proton_affinity_kj_per_mol": 934.9}
{"ion_formed": "CCc1cccc(C(O)=[OH+])n1", "atom": "O", "proton_affinity_kj_per_mol": 857.2}

CCc1cccc(C(C)(C)C)n1

{"ion_formed": "CCc1cccc(C(C)(C)C)[nH+]1", "atom": "N", "proton_affinity_kj_per_mol": 976.6}

CCc1cccc(C(C)C)n1

{"ion_formed": "CCc1cccc(C(C)C)[nH+]1", "atom": "N", "proton_affinity_kj_per_mol": 971.9}

CCc1cccc(C(F)(F)F)n1

{"ion_formed": "CCc1cccc(C(F)(F)F)[nH+]1", "atom": "N", "proton_affinity_kj_per_mol": 908.6}

CCc1cccc(C(N)=O)n1

{"ion_formed": "CCc1cccc(C(N)=O)[nH+]1", "atom": "N", "proton_affinity_kj_per_mol": 942.1}
{"ion_formed": "CCc1cccc(C(N)=[OH+])n1", "atom": "O", "proton_affinity_kj_per_mol": 908.1}

CCc1cccc(CC)n1

{"ion_formed": "CCc1cccc(CC)[nH+]1", "atom": "N", "proton_affinity_kj_per_mol": 970.2}

CCc1cccc(CO)n1

{"ion_formed": "CCc1cccc(CO)[nH+]1", "atom": "N", "proton_affinity_kj_per_mol": 970.2}

CCc1cccc(F)n1

{"ion_formed": "CCc1cccc(F)[nH+]1", "atom": "N", "proton_affinity_kj_per_mol": 905.9}

CCc1cccc(N(C)C)n1

{"ion_formed": "CCc1cccc(N(C)C)[nH+]1", "atom": "N", "proton_affinity_kj_per_mol": 988.8}
{"ion_formed": "CCc1cccc([NH+](C)C)n1", "atom": "N", "proton_affinity_kj_per_mol": 942.9}